# Enthalpies of homolysis, calculated (gas phase, 298.15 K, ±0.4 kcal/mol)

## CCC(C)C(C)=O

bond	radicals formed	enthalpy of homolysis (kcal/mol)
C-H	[CH2]CC(C)C(C)=O + hydrogen atom, [H]	101.5
C-H	[CH2]C(CC)C(C)=O + hydrogen atom, [H]	101.2
C-H	C[CH]C(C)C(C)=O + hydrogen atom, [H]	98.4
C-H	[CH2]C(=O)C(C)CC + hydrogen atom, [H]	96.1
C-C	methyl radical, [CH3] + [CH2]C(C)C(C)=O	90.3
C-H	CC[C](C)C(C)=O + hydrogen atom, [H]	88.6
C-C	CCC(C)[C]=O + methyl radical, [CH3]	84.1
C-C	C[CH]CC + acetyl radical, C[C]=O	81.7
C-C	CC[CH]C(C)=O + methyl radical, [CH3]	80.8
C-C	ethyl radical, [CH2]C + C[CH]C(C)=O	79.1

## CCC(C)C(C)C

bond	radicals formed	enthalpy of homolysis (kcal/mol)
C-H	[CH2]C(C)C(C)CC + hydrogen atom, [H]	101.1
C-H	[CH2]CC(C)C(C)C + hydrogen atom, [H]	101.1
C-H	[CH2]C(CC)C(C)C + hydrogen atom, [H]	100.7
C-H	C[CH]C(C)C(C)C + hydrogen atom, [H]	97.9
C-H	CC[C](C)C(C)C + hydrogen atom, [H]	96.6
C-H	CCC(C)[C](C)C + hydrogen atom, [H]	95.6
C-C	methyl radical, [CH3] + [CH2]C(C)C(C)C	88.5
C-C	CC[CH]C(C)C + methyl radical, [CH3]	86.9
C-C	C[CH]C(C)CC + methyl radical, [CH3]	86.6
C-C	ethyl radical, [CH2]C + C[CH]C(C)C	85.5
C-C	C[CH]CC + isopropyl radical, C[CH]C	84.0

## CCC(C)C(N)=O

bond	radicals formed	enthalpy of homolysis (kcal/mol)
N-H	CCC(C)C([NH])=O + hydrogen atom, [H]	112.1
C-H	[CH2]C(CC)C(N)=O + hydrogen atom, [H]	102.1
C-H	[CH2]CC(C)C(N)=O + hydrogen atom, [H]	101.8
C-H	C[CH]C(C)C(N)=O + hydrogen atom, [H]	99.3
C-N	CCC(C)[C]=O + amino radical, [NH2]	98.8
C-H	CC[C](C)C(N)=O + hydrogen atom, [H]	92.1
C-C	methyl radical, [CH3] + [CH2]C(C)C(N)=O	90.6
C-C	C[CH]CC + N[C]=O	86.0
C-C	CC[CH]C(N)=O + methyl radical, [CH3]	83.8
C-C	ethyl radical, [CH2]C + C[CH]C(N)=O	82.3

## CCC(C)C1CCC1

bond	radicals formed	enthalpy of homolysis (kcal/mol)
C-H	[CH2]C(CC)C1CCC1 + hydrogen atom, [H]	101.7
C-H	[CH2]CC(C)C1CCC1 + hydrogen atom, [H]	100.9
C-H	CCC(C)C1[CH]CC1 + hydrogen atom, [H]	100.4
C-H	CCC(C)C1C[CH]C1 + hydrogen atom, [H]	100.0
C-H	C[CH]C(C)C1CCC1 + hydrogen atom, [H]	98.8
C-H	CCC(C)[C]1CCC1 + hydrogen atom, [H]	98.6
C-H	CC[C](C)C1CCC1 + hydrogen atom, [H]	97.3
C-C	methyl radical, [CH3] + [CH2]C(C)C1CCC1	89.2
C-C	C[CH]CC + [CH]1CCC1	89.0
C-C	CC[CH]C1CCC1 + methyl radical, [CH3]	88.1
C-C	ethyl radical, [CH2]C + C[CH]C1CCC1	86.9

## CCC(C)C1CO1

bond	radicals formed	enthalpy of homolysis (kcal/mol)
C-H	CCC(C)C1[CH]O1 + hydrogen atom, [H]	103.8
C-H	CCC(C)[C]1CO1 + hydrogen atom, [H]	102.5
C-H	[CH2]C(CC)C1CO1 + hydrogen atom, [H]	101.9
C-H	[CH2]CC(C)C1CO1 + hydrogen atom, [H]	101.2
C-H	C[CH]C(C)C1CO1 + hydrogen atom, [H]	98.8
C-H	CC[C](C)C1CO1 + hydrogen atom, [H]	95.4
C-C	C[CH]CC + [CH]1CO1	94.9
C-C	methyl radical, [CH3] + [CH2]C(C)C1CO1	89.6
C-C	CC[CH]C1CO1 + methyl radical, [CH3]	86.9
C-C	ethyl radical, [CH2]C + C[CH]C1CO1	85.2

## CCC(C)CC

bond	radicals formed	enthalpy of homolysis (kcal/mol)
C-H	[CH2]C(CC)CC + hydrogen atom, [H]	101.2
C-H	[CH2]CC(C)CC + hydrogen atom, [H]	101.1
C-H	C[CH]C(C)CC + hydrogen atom, [H]	98.2
C-H	CC[C](C)CC + hydrogen atom, [H]	97.0
C-C	methyl radical, [CH3] + [CH2]C(C)CC	88.9
C-C	CC[CH]CC + methyl radical, [CH3]	87.4
C-C	ethyl radical, [CH2]C + C[CH]CC	86.2